Tautomeric equilibria (computed, isolated molecules, 298.15 K, from a machine-learned potential, ±0.02 eV)

tautomer A	tautomer B	ΔH (A to B) (eV)	ΔG (A to B) (eV)	B at equilibrium (%)
CC(O)=CCC(N)C(F)(F)F	CC(=O)CCC(N)C(F)(F)F	-0.359	-0.384	>99
C=C(O)CCC(N)C(F)(F)F	CC(=O)CCC(N)C(F)(F)F	-0.483	-0.526	>99
C=C(O)CCC(N)OC(F)(F)F	CC(=O)CCC(N)OC(F)(F)F	-0.533	-0.586	>99
CC(O)=CCC(N)OC(F)(F)F	CC(=O)CCC(N)OC(F)(F)F	-0.406	-0.439	>99
CC(O)=NC(C)N	CC(=O)NC(C)N	-0.431	-0.497	>99
C=C(O)NC(C)N	CC(=O)NC(C)N	-0.999	-1.080	>99
CC(=O)NCC(N)C=C(O)O	CC(=O)NCC(N)CC(=O)O	-0.958	-0.910	>99
CC(O)=NCC(N)C=C(O)O	CC(=O)NCC(N)CC(=O)O	-1.545	-1.511	>99
C=C(O)NCC(N)CC(=O)O	CC(=O)NCC(N)CC(=O)O	-1.197	-1.220	>99
CC(O)=NCC(N)CC(=O)O	CC(=O)NCC(N)CC(=O)O	-0.569	-0.605	>99
C=C(O)NCC(N)CF	CC(=O)NCC(N)CF	-1.085	-1.156	>99
CC(O)=NCC(N)CF	CC(=O)NCC(N)CF	-0.524	-0.581	>99
C=C(O)NCC(N)c1ccccc1	CC(=O)NCC(N)c1ccccc1	-1.035	-1.089	>99
CC(O)=NCC(N)c1ccccc1	CC(=O)NCC(N)c1ccccc1	-0.528	-0.561	>99
CC(O)=NCC(N)c1ccco1	CC(=O)NCC(N)c1ccco1	-0.515	-0.553	>99
C=C(O)NCC(N)c1ccco1	CC(=O)NCC(N)c1ccco1	-1.069	-1.083	>99
CC(O)=NCCN	CC(=O)NCCN	-0.496	-0.557	>99
C=C(O)NCCN	CC(=O)NCCN	-1.046	-1.124	>99
C=C(O)OC(N)C[SiH3]	CC(=O)OC(N)C[SiH3]	-1.130	-1.156	>99
C=C(O)OCC(C)N	CC(=O)OCC(C)N	-1.097	-1.171	>99
C=C(O)OCC(N)CO	CC(=O)OCC(N)CO	-1.207	-1.175	>99
CC(C)CC(N)C=C(O)O	CC(C)CC(N)CC(=O)O	-0.904	-0.889	>99